**Geometry of C=C(C)COC(=N)CCCO, C8H15NO2, calculated (isolated molecules, Å, at the energy minimum)**

26
C8H15NO2
H 3.101 -2.904 -1.551
H -1.195 0.361 2.237
C -1.232 0.193 0.125
H 1.057 -2.645 1.273
O -0.154 -0.616 0.126
H -2.223 1.545 1.421
C 0.024 -1.416 -1.052
H 0.295 -3.871 0.276
H -2.765 0.893 -0.683
C 1.218 -2.289 -0.830
H 0.831 1.512 1.424
C 2.249 -2.250 -1.676
C -0.124 2.037 1.411
H 0.152 -0.766 -1.916
O -1.394 3.664 0.243
H 2.260 -1.568 -2.515
C -0.147 2.977 0.227
C -1.271 1.024 1.375
H 2.059 -3.823 0.410
N -2.032 0.214 -0.861
C 1.162 -3.212 0.348
H -0.198 2.622 2.328
H 0.683 3.685 0.301
H -0.036 2.414 -0.704
H -0.880 -2.008 -1.208
H -1.440 4.229 -0.529

Rotational constants (GHz): 2.115, 0.488, 0.478